Reaction enthalpies from bond strengths, computed (gas phase, 298.15 K, bond dissociation enthalpies in kcal/mol, machine-learned potential, ±0.5 kcal/mol)

C#CCNC(=O)CCl + Br (hydrogen bromide) -> O=C(CCl)NCC#CBr + [H][H] (hydrogen)
Broken: C-H in C#CCNC(=O)CCl 133.8, Br-H in Br (hydrogen bromide) 87.2
Formed: C-Br in O=C(CCl)NCC#CBr 95.9, H-H in [H][H] (hydrogen) 104.1
ΔH = 221.0 - 200.0 = 21.0 kcal/mol

C#CCNC(=O)CF + C (methane) -> C#CC (propyne) + CNC(=O)CF
Broken: C-C in C#CCNC(=O)CF 116.0, C-H in C (methane) 104.7
Formed: C-C in C#CC (propyne) 126.2, C-H in CNC(=O)CF 93.9
ΔH = 220.7 - 220.1 = 0.6 kcal/mol

C#CCNC(=O)CSC + OO (hydrogen peroxide) -> C#CCNO + CSCC(=O)O
Broken: N-C in C#CCNC(=O)CSC 98.5, O-O in OO (hydrogen peroxide) 50.1
Formed: N-O in C#CCNO 63.3, C-O in CSCC(=O)O 108.4
ΔH = 148.6 - 171.7 = -23.1 kcal/mol

C=C(C)CC(=O)NCN + O (water) -> NCNC(=O)CO + C=CC (propene)
Broken: C-C in C=C(C)CC(=O)NCN 95.9, O-H in O (water) 118.6
Formed: C-O in NCNC(=O)CO 91.8, C-H in C=CC (propene) 107.6
ΔH = 214.5 - 199.4 = 15.1 kcal/mol

C=C(C)CNC(C)=O + F (hydrogen fluoride) -> CC(=O)NCF + C=CC (propene)
Broken: C-C in C=C(C)CNC(C)=O 92.3, F-H in F (hydrogen fluoride) 136.3
Formed: C-F in CC(=O)NCF 109.3, C-H in C=CC (propene) 107.6
ΔH = 228.6 - 216.9 = 11.7 kcal/mol

C=CCC(=O)NCCC + Br (hydrogen bromide) -> CCCBr + C=CCC(N)=O
Broken: C-N in C=CCC(=O)NCCC 97.6, Br-H in Br (hydrogen bromide) 87.2
Formed: C-Br in CCCBr 71.4, N-H in C=CCC(N)=O 112.4
ΔH = 184.8 - 183.8 = 1.0 kcal/mol